# Electron affinities of radicals, calculated (gas phase, 298.15 K, from a machine-learned potential, ±0.5 kcal/mol)

radical	anion	electron affinity (kcal/mol)
[CH2]C(=O)Nc1ncsn1	[CH2-]C(=O)Nc1ncsn1	46.8
[CH2]C(=O)Nc1ccsn1	[CH2-]C(=O)Nc1ccsn1	48.3
[CH2]C(=O)Nc1ncon1	[CH2-]C(=O)Nc1ncon1	48.9
[CH2]C(=O)Nc1conn1	[CH2-]C(=O)Nc1conn1	51.1
[CH2]C(=O)Nc1ccns1	[CH2-]C(=O)Nc1ccns1	54.0
[CH2]C(=O)Nc1cnon1	[CH2-]C(=O)Nc1cnon1	56.0
CC(=O)[N]c1ncsn1	CC(=O)[N-]c1ncsn1	68.4
CC(=O)[N]c1ccsn1	CC(=O)[N-]c1ccsn1	68.6
CC(=O)[N]c1ccns1	CC(=O)[N-]c1ccns1	71.9
CC(=O)[N]c1ncon1	CC(=O)[N-]c1ncon1	73.0
CC(=O)[N]c1cnon1	CC(=O)[N-]c1cnon1	81.4